**Proton affinities, computed (gas phase, 298.15 K, machine-learned potential, ±0.02 eV)**

**C=Cc1ncc(N)cn1**

ion formed: atom, proton affinity (eV)
C=Cc1ncc(N)c[nH+]1: N, 9.695
C=Cc1ncc([NH3+])cn1: N, 8.659

**C=Cc1ncc(O)cn1**

C=Cc1ncc(O)c[nH+]1: N, 9.466
C=Cc1ncc([OH2+])cn1: O, 7.238

**C=Cc1ncc(S)cn1**

C=Cc1ncc(S)c[nH+]1: N, 9.436
C=Cc1ncc([SH2+])cn1: S, 7.812

**CC(C)c1cncnc1**

CC(C)c1cnc[nH+]c1: N, 9.438

**CCc1cnc(S)nc1**

CCc1cnc(S)[nH+]c1: N, 9.425
CCc1cnc([SH2+])nc1: S, 8.111

**CCc1cncnc1**

CCc1cnc[nH+]c1: N, 9.398